**Effects of one substituent (computed, isolated molecules, 298.15 K, machine-learned potential, ±0.5 kcal/mol)**

Addition of methanol to the carbonyl group with CO:

substituent	molecule	product	reaction enthalpy (kcal/mol)
propynyl	CC#CC(=O)C(=O)OC	CC#CC(O)(OC)C(=O)OC	-11.6
cyclopropyl	COC(=O)C(=O)C1CC1	COC(=O)C(O)(OC)C1CC1	-11.1
methoxycarbonyl	COC(=O)C(=O)C(=O)OC	COC(=O)C(O)(OC)C(=O)OC	-17.4
4-methylphenyl	COC(=O)C(=O)c1ccc(C)cc1	COC(=O)C(O)(OC)c1ccc(C)cc1	-11.6
H	COC(=O)C=O	COC(=O)C(O)OC	-16.5
4-chlorophenyl	COC(=O)C(=O)c1ccc(Cl)cc1	COC(=O)C(O)(OC)c1ccc(Cl)cc1	-12.4
2-hydroxyethyl	COC(=O)C(=O)CCO	COC(=O)C(O)(CCO)OC	-13.1

Proton affinity:

substituent	molecule	product	proton affinity (kcal/mol)
mercapto	[N-]=[N+]=NCC(=O)CS	[N-]=[N+]=NCC(=[OH+])CS	196.1
fluoro	[N-]=[N+]=NCC(=O)CF	[N-]=[N+]=NCC(=[OH+])CF	188.7
cyclopropyl	[N-]=[N+]=NCC(=O)CC1CC1	[N-]=[N+]=NCC(=[OH+])CC1CC1	200.5
ethyl	CCCC(=O)CN=[N+]=[N-]	CCCC(=[OH+])CN=[N+]=[N-]	199.2
phenyl	[N-]=[N+]=NCC(=O)Cc1ccccc1	[N-]=[N+]=NCC(=[OH+])Cc1ccccc1	201.1
formyl	[N-]=[N+]=NCC(=O)CC=O	[N-]=[N+]=NCC(=[OH+])CC=O	196.8
benzyl	[N-]=[N+]=NCC(=O)CCc1ccccc1	[N-]=[N+]=NCC(=[OH+])CCc1ccccc1	202.8